Geometry and vibrations of CC[C@@H]1CCN(O)C(=O)C1, C7H13NO2, calculated (isolated molecules, Å, at the energy minimum):

Vibrational wavenumbers, cm⁻¹: 75, 91, 107, 186, 211, 240, 271, 331, 361, 403, 442, 472, 525, 535, 629, 693, 733, 786, 838, 909, 936, 970, 993, 1033, 1074, 1086, 1137, 1149, 1177, 1196, 1226, 1254, 1272, 1303, 1314, 1327, 1365, 1383, 1394, 1411, 1422, 1444, 1474, 1489, 1498, 1509, 1517, 1527, 1575, 1698, 2999, 3020, 3023, 3035, 3039, 3040, 3062, 3092, 3100, 3114, 3120, 3127, 3540
Zero-point energy: 126.2 kcal/mol
Entropy at 298.15 K (vibrations below 60 cm^-1 counted as 60): 409.7 J/(mol K)
Rotational constants (GHz): 2.565, 0.855, 0.671

23
CC[C@@H]1CCN(O)C(=O)C1
H 2.2056 -0.4735 -1.4802
O -2.8620 -0.1291 1.2479
C 0.8898 -2.1160 -1.9108
C -0.7209 -0.7915 0.3388
O -2.1477 2.2290 1.8989
C 0.9917 1.0017 0.4199
H -0.2641 -1.4051 1.1212
H 1.6967 -2.7357 -2.2982
H -2.9396 1.6537 1.8965
C 0.3712 -0.0789 -0.4565
H -0.3601 2.6426 0.0066
N -1.1930 1.3437 1.4008
H 1.4392 0.5360 1.3018
H 1.7882 1.5185 -0.1164
H 0.1823 -2.7744 -1.4094
H 0.3486 2.6841 1.6234
H 0.3797 -1.6620 -2.7609
C -0.0429 2.0239 0.8512
H 1.9130 -1.5238 -0.1097
C 1.4302 -1.0489 -0.9690
H -1.3187 -1.4546 -0.2821
H -0.0977 0.4088 -1.3196
C -1.6896 0.1513 1.0059